Calculated reaction thermochemistry (isolated molecules, 298.15 K, ±0.6 kcal/mol)

reaction: ΔH (kcal/mol) | ΔG (kcal/mol)
C=Cc1cocc1CN + O[N+](=O)[O-] (nitric acid) = C=Cc1coc([N+](=O)[O-])c1CN + O (water): -26.2 | -24.8
C=Cc1cocc1CN + O[N+](=O)[O-] (nitric acid) = C=Cc1c(CN)coc1[N+](=O)[O-] + O (water): -25.8 | -24.3
C=Cc1cocc1CN + ClCl (chlorine) = C=Cc1cocc1C(N)Cl + Cl (hydrogen chloride): -33.7 | -33.1
C=Cc1cocc1CN + Br (hydrogen bromide) = NCc1cocc1CCBr: -15.9 | -5.8
C=Cc1cocc1CN + ClCl (chlorine) = C=Cc1coc(Cl)c1CN + Cl (hydrogen chloride): -27.4 | -27.0
C=Cc1cocc1CN + O (water) = NCc1cocc1CCO: -10.6 | 1.1
C=Cc1cocc1CN + ClCl (chlorine) = C=Cc1c(CN)coc1Cl + Cl (hydrogen chloride): -27.4 | -27.0
C=Cc1cocc1CN + [H][H] (hydrogen) = CCc1cocc1CN: -28.0 | -19.9
C=Cc1cocc1F + Br (hydrogen bromide) = CC(Br)c1cocc1F: -15.3 | -4.6
C=Cc1cocc1F + Br (hydrogen bromide) = Fc1cocc1CCBr: -14.5 | -4.4
C=Cc1cocc1F + C=CC=C (1,3-butadiene) = Fc1cocc1C1CC=CCC1: -37.5 | -22.9
C=Cc1cocc1F + ClCl (chlorine) = C=Cc1c(F)coc1Cl + Cl (hydrogen chloride): -27.0 | -26.6
C=Cc1cocc1F + O (water) = OCCc1cocc1F: -7.4 | 3.6
C=Cc1cocc1F + O (water) = CC(O)c1cocc1F: -8.7 | 2.2
C=Cc1cocc1F + ClCl (chlorine) = C=Cc1coc(Cl)c1F + Cl (hydrogen chloride): -25.3 | -24.9
C=Cc1cocc1F + Cl (hydrogen chloride) = CC(Cl)c1cocc1F: -12.9 | -2.3
C=Cc1cocc1N + [H][H] (hydrogen) = CCc1cocc1N: -27.9 | -19.8
C=Cc1cocc1N + O[N+](=O)[O-] (nitric acid) = C=Cc1c(N)coc1[N+](=O)[O-] + O (water): -26.4 | -25.0
C=Cc1cocc1N + Br (hydrogen bromide) = Nc1cocc1CCBr: -15.3 | -4.5
C=Cc1cocc1N + ClCl (chlorine) = C=Cc1c(N)coc1Cl + Cl (hydrogen chloride): -27.6 | -27.2
C=Cc1cocc1N + Br (hydrogen bromide) = CC(Br)c1cocc1N: -18.1 | -7.4
C=Cc1cocc1N + O[N+](=O)[O-] (nitric acid) = C=Cc1coc([N+](=O)[O-])c1N + O (water): -32.3 | -30.5
C=Cc1cocc1N + O (water) = CC(O)c1cocc1N: -11.0 | 0.3
C=Cc1cocc1N + C=CC=C (1,3-butadiene) = Nc1cocc1C1CC=CCC1: -37.0 | -22.7
C=Cc1cocc1OC + C=CC=C (1,3-butadiene) = COc1cocc1C1CC=CCC1: -37.3 | -22.7
C=Cc1cocc1OC + C (methane) = C=C (ethylene) + COc1cocc1C: 7.0 | 5.7
C=Cc1cocc1OC + O[N+](=O)[O-] (nitric acid) = C=Cc1c(OC)coc1[N+](=O)[O-] + O (water): -25.6 | -24.4
C=Cc1cocc1OC + ClCl (chlorine) = C=Cc1cocc1OCCl + Cl (hydrogen chloride): -29.7 | -29.1
C=Cc1cocc1OC + Br (hydrogen bromide) = COc1cocc1C(C)Br: -15.8 | -5.2
C=Cc1cocc1OC + [H][H] (hydrogen) = CCc1cocc1OC: -27.9 | -19.6
C=Cc1cocc1OC + O[N+](=O)[O-] (nitric acid) = C=Cc1coc([N+](=O)[O-])c1OC + O (water): -22.6 | -21.7
C=Cc1cocc1OC + O (water) = COc1cocc1CCO: -7.4 | 4.0
C=Cc1cocc1S + Cl (hydrogen chloride) = Sc1cocc1CCCl: -13.6 | -2.8
C=Cc1cocc1S + [H][H] (hydrogen) = CCc1cocc1S: -27.8 | -20.0
C=Cc1cocc1S + Br (hydrogen bromide) = Sc1cocc1CCBr: -15.8 | -4.8
C=Cc1cocc1S + Br (hydrogen bromide) = CC(Br)c1cocc1S: -18.2 | -7.3
C=Cc1cocc1S + ClCl (chlorine) = C=Cc1coc(Cl)c1S + Cl (hydrogen chloride): -26.7 | -26.4
C=Cc1cocc1S + C (methane) = C=C (ethylene) + Cc1cocc1S: 7.2 | 5.3
C=Cc1cocc1S + O (water) = OCCc1cocc1S: -8.4 | 3.1
C=Cc1cocc1S + Cl (hydrogen chloride) = CC(Cl)c1cocc1S: -15.6 | -4.9
C=Cc1cocc1SC + O (water) = CSc1cocc1C(C)O: -9.6 | 1.3
C=Cc1cocc1SC + C (methane) = C=C (ethylene) + CSc1cocc1C: 6.9 | 5.5
C=Cc1cocc1SC + [H][H] (hydrogen) = CCc1cocc1SC: -28.3 | -20.3
C=Cc1cocc1SC + ClCl (chlorine) = C=Cc1coc(Cl)c1SC + Cl (hydrogen chloride): -26.5 | -26.1
C=Cc1cocc1SC + ClCl (chlorine) = C=Cc1cocc1SCCl + Cl (hydrogen chloride): -27.2 | -26.6
C=Cc1cocc1SC + ClCl (chlorine) = C=Cc1c(SC)coc1Cl + Cl (hydrogen chloride): -27.2 | -26.8
C=Cc1cocc1SC + O[N+](=O)[O-] (nitric acid) = C=Cc1c(SC)coc1[N+](=O)[O-] + O (water): -24.7 | -23.5
C=Cc1cocc1SC + Br (hydrogen bromide) = CSc1cocc1CCBr: -14.9 | -4.3